Geometry (calculated, gas phase, Å, at the energy minimum)

FC(F)(F)Oc1nccc2c1OCCC2, C9H8F3NO2:

23
FC(F)(F)Oc1nccc2c1OCCC2 C9H8F3NO2
F 3.80 -1.15 1.35
C 2.99 -0.47 2.14
F 3.45 0.77 2.25
F 3.03 -1.03 3.34
O 1.70 -0.52 1.74
C 1.35 -0.02 0.51
N 2.24 0.51 -0.28
C 1.83 0.98 -1.46
C 0.51 0.94 -1.86
C -0.45 0.37 -1.02
C -0.02 -0.13 0.20
O -0.83 -0.71 1.13
C -2.13 -1.05 0.66
C -2.75 0.08 -0.13
C -1.91 0.32 -1.38
H 2.59 1.41 -2.10
H 0.21 1.35 -2.82
H -2.06 -1.95 0.05
H -2.70 -1.28 1.56
H -3.78 -0.17 -0.39
H -2.78 0.98 0.49
H -2.08 -0.48 -2.10
H -2.20 1.25 -1.87

Rotational constants (GHz): 1.216, 0.398, 0.320

FC(F)(F)Oc1nccc2c1ccc1ccccc12, C14H8F3NO:

27
FC(F)(F)Oc1nccc2c1ccc1ccccc12 C14H8F3NO
F -1.05 -4.37 2.26
C -0.29 -4.39 1.17
F -0.72 -5.38 0.40
F 0.95 -4.67 1.53
O -0.39 -3.26 0.43
C 0.01 -2.05 0.97
N 0.45 -2.00 2.19
C 0.82 -0.78 2.65
C 0.75 0.36 1.90
C 0.26 0.31 0.58
C -0.13 -0.95 0.08
C -0.64 -1.10 -1.24
C -0.75 -0.01 -2.05
C -0.36 1.29 -1.59
C -0.49 2.41 -2.44
C -0.12 3.66 -2.01
C 0.39 3.84 -0.71
C 0.51 2.76 0.13
C 0.14 1.46 -0.28
H 1.19 -0.76 3.66
H 1.06 1.30 2.34
H -0.93 -2.08 -1.59
H -1.13 -0.11 -3.05
H -0.88 2.27 -3.44
H -0.21 4.52 -2.67
H 0.68 4.82 -0.37
H 0.90 2.91 1.13

Rotational constants (GHz): 1.076, 0.200, 0.174